Conformers of NC[C@@H](C=O)/C=C\c1ccco1, computed (gas phase, atoms numbered as in the SMILES, hydrogens last, machine-learned potential, ±0.004 eV):

conformer	shape	energy above the lowest (eV)
1	H13-N1-C2-C3 76°; N1-C2-C3-C4 -64°; C2-C3-C4-O5 -6°; C2-C3-C6-C7 153°; C6-C7-C8-C9 -173°	0.000
2	H13-N1-C2-C3 169°; N1-C2-C3-C4 65°; C2-C3-C4-O5 5°; C2-C3-C6-C7 152°; C6-C7-C8-C9 -174°	0.022
3	H13-N1-C2-C3 58°; N1-C2-C3-C4 65°; C2-C3-C4-O5 5°; C2-C3-C6-C7 152°; C6-C7-C8-C9 -174°	0.047
4	H13-N1-C2-C3 -62°; N1-C2-C3-C4 -68°; C2-C3-C4-O5 104°; C2-C3-C6-C7 81°; C6-C7-C8-C9 178°	0.069
5	H13-N1-C2-C3 -58°; N1-C2-C3-C4 173°; C2-C3-C4-O5 110°; C2-C3-C6-C7 96°; C6-C7-C8-C9 179°	0.074